## Isomers of C11H12O3S, calculated (gas phase, 298.15 K, ±1 kJ/mol)

| isomer | enthalpy above the lowest of these (kJ/mol) |
| --- | --- |
| C[S@@](=O)/C=C\c1cccc(CC(=O)O)c1 | 12.2 |
| C[S@@](=O)/C=C/c1cccc(CC(=O)O)c1 | 0.0 |